**Computed enthalpies of isomers (gas phase, 298.15 K)**

C13H14O4 (±0.3 kcal/mol)

{"isomer": "COc1ccc(CC(=O)/C=C(\\O)C(C)=O)cc1", "relative_enthalpy_kcal_per_mol": 0.0}
{"isomer": "COc1ccc(CC(=O)/C=C(/O)C(C)=O)cc1", "relative_enthalpy_kcal_per_mol": 8.6}

C4H7NO2S (±0.4 kcal/mol)

{"isomer": "NC(=O)CC(=O)CS", "relative_enthalpy_kcal_per_mol": 0.0}
{"isomer": "O=[N+]([O-])[C@H]1CCCS1", "relative_enthalpy_kcal_per_mol": 69.8}

C14H15N7O2 (±0.3 kcal/mol)

{"isomer": "CO/C(=C/NC(=O)N[C@H]1CCc2ccnnc21)c1ncncn1", "relative_enthalpy_kcal_per_mol": 0.0}
{"isomer": "CO/C(=C\\NC(=O)N[C@H]1CCc2ccnnc21)c1ncncn1", "relative_enthalpy_kcal_per_mol": 0.2}

C17H32N2O4 (±0.3 kcal/mol)

{"isomer": "C[C@H]1CCC[C@H](CNC(=O)O)[C@@H]2N[C@H](CCOCCO)CC[C@@H]21", "relative_enthalpy_kcal_per_mol": 0.0}
{"isomer": "C[C@H]1CCC[C@H](CNC(=O)O)[C@H]2N[C@@H](CCOCCO)CC[C@H]21", "relative_enthalpy_kcal_per_mol": 1.2}
{"isomer": "C[C@H]1CCC[C@H](CNC(=O)O)[C@H]2N[C@H](CCOCCO)CC[C@@H]21", "relative_enthalpy_kcal_per_mol": 4.7}
{"isomer": "C[C@H]1CCC[C@H](CNC(=O)O)[C@H]2N[C@H](CCOCCO)CC[C@H]21", "relative_enthalpy_kcal_per_mol": 7.3}

C6H9BO2S (±0.2 kcal/mol)

{"isomer": "OB(O)/C=C/C=C/C=C\\S", "relative_enthalpy_kcal_per_mol": 0.0}
{"isomer": "OB(O)/C=C/C=C/C=C/S", "relative_enthalpy_kcal_per_mol": 0.0}
{"isomer": "OB(O)/C=C/C=C\\C=C\\S", "relative_enthalpy_kcal_per_mol": 1.2}
{"isomer": "OB(O)/C=C/C=C\\C=C/S", "relative_enthalpy_kcal_per_mol": 1.5}

C7H14ClN (±0.4 kcal/mol)

{"isomer": "C=CC[C@H](Cl)CCCN", "relative_enthalpy_kcal_per_mol": 0.0}
{"isomer": "NCC[C@H](Cl)C1CCC1", "relative_enthalpy_kcal_per_mol": 2.3}

C6H9Cl (±0.17 kcal/mol)

{"isomer": "C=C(/C=C/C)CCl", "relative_enthalpy_kcal_per_mol": 0.0}
{"isomer": "C=C(/C=C\\C)CCl", "relative_enthalpy_kcal_per_mol": 3.3}

C2H6ClOPS (±0.16 kcal/mol)

{"isomer": "C[S@](=O)[P@@H]CCl", "relative_enthalpy_kcal_per_mol": 0.0}
{"isomer": "C[S@](=O)[P@H]CCl", "relative_enthalpy_kcal_per_mol": 1.3}